**Effects of one substituent (computed, gas phase, 298.15 K, machine-learned potential, ±0.02 eV)**

**Bond dissociation enthalpy**

substituent	molecule	product	bond dissociation enthalpy (eV)
carbamoyl	NCCNC(=O)c1cccc(C(N)=O)c1	NCCNC(=O)c1[c]c(C(N)=O)ccc1 + [H]	4.728
hydroxymethyl	NCCNC(=O)c1cccc(CO)c1	NCCNC(=O)c1[c]c(CO)ccc1 + [H]	4.826
methylsulfonyl	CS(=O)(=O)c1cccc(C(=O)NCCN)c1	CS(=O)(=O)c1[c]c(C(=O)NCCN)ccc1 + [H]	4.899
methoxy	COc1cccc(C(=O)NCCN)c1	COc1[c]c(C(=O)NCCN)ccc1 + [H]	4.909
fluoro	NCCNC(=O)c1cccc(F)c1	NCCNC(=O)c1[c]c(F)ccc1 + [H]	4.938

substituent	molecule	product	bond dissociation enthalpy (eV)
H	CNC(=O)CC=[N+]=[N-]	C[NH] + [N-]=[N+]=CC[C]=O	4.154
fluoro	[N-]=[N+]=CCC(=O)NCF	[N-]=[N+]=CC[C]=O + [NH]CF	4.166
cyclopropyl	[N-]=[N+]=CCC(=O)NCC1CC1	[N-]=[N+]=CC[C]=O + [NH]CC1CC1	4.166
dimethylamino	CN(C)CNC(=O)CC=[N+]=[N-]	CN(C)C[NH] + [N-]=[N+]=CC[C]=O	4.252
benzyl	[N-]=[N+]=CCC(=O)NCCc1ccccc1	[N-]=[N+]=CC[C]=O + [NH]CCc1ccccc1	4.301

**Proton affinity**

substituent	molecule	product	proton affinity (eV)
trifluoromethyl	C=CCC(=O)OCC(F)(F)F	C=CCC(=[OH+])OCC(F)(F)F	8.379
silyl	C=CCC(=O)OC[SiH3]	C=CCC(=[OH+])OC[SiH3]	8.792
acetyl	C=CCC(=O)OCC(C)=O	C=CCC(=[OH+])OCC(C)=O	8.848
methyl	C=CCC(=O)OCC	C=CCC(=[OH+])OCC	8.850
hydroxymethyl	C=CCC(=O)OCCO	C=CCC(=[OH+])OCCO	9.028